Calculated conformers (gas phase, atoms numbered as in the SMILES, hydrogens last, ±0.1 kcal/mol)

C=CO[C@@H](/C=C\c1ccc(Cl)cc1)B(O)O:

| conformer | shape | energy above the lowest (kcal/mol) |
| --- | --- | --- |
| 1 | C1-C2-O3-C4 1°; C2-O3-C4-C5 75°; O3-C4-C5-C6 -135°; C5-C6-C7-C8 139°; O3-C4-B14-O15 -4° | 0.00 |
| 2 | C1-C2-O3-C4 -3°; C2-O3-C4-C5 73°; O3-C4-C5-C6 -164°; C5-C6-C7-C8 -127°; O3-C4-B14-O15 -179° | 3.26 |
| 3 | C1-C2-O3-C4 -158°; C2-O3-C4-C5 68°; O3-C4-C5-C6 21°; C5-C6-C7-C8 -136°; O3-C4-B14-O15 179° | 3.44 |
| 4 | C1-C2-O3-C4 165°; C2-O3-C4-C5 159°; O3-C4-C5-C6 -97°; C5-C6-C7-C8 43°; O3-C4-B14-O15 178° | 5.36 |
| 5 | C1-C2-O3-C4 165°; C2-O3-C4-C5 160°; O3-C4-C5-C6 -158°; C5-C6-C7-C8 58°; O3-C4-B14-O15 177° | 6.81 |

C=CO[C@@H](/C=C\c1ccc(Cl)cc1)C(=O)O:

| conformer | shape | energy above the lowest (kcal/mol) |
| --- | --- | --- |
| 1 | C1-C2-O3-C4 -2°; C2-O3-C4-C5 80°; O3-C4-C5-C6 -132°; C5-C6-C7-C8 136°; O3-C4-C14-O15 179° | 0.00 |
| 2 | C1-C2-O3-C4 0°; C2-O3-C4-C5 172°; O3-C4-C5-C6 -135°; C5-C6-C7-C8 -39°; O3-C4-C14-O15 145° | 0.32 |
| 3 | C1-C2-O3-C4 -178°; C2-O3-C4-C5 72°; O3-C4-C5-C6 -132°; C5-C6-C7-C8 138°; O3-C4-C14-O15 178° | 1.64 |
| 4 | C1-C2-O3-C4 0°; C2-O3-C4-C5 80°; O3-C4-C5-C6 -128°; C5-C6-C7-C8 138°; O3-C4-C14-O15 -22° | 1.81 |
| 5 | C1-C2-O3-C4 160°; C2-O3-C4-C5 171°; O3-C4-C5-C6 -134°; C5-C6-C7-C8 -40°; O3-C4-C14-O15 145° | 2.85 |

C=CO[C@@H](/C=C/c1ccc(Cl)cc1)C(=O)OC:

| conformer | shape | energy above the lowest (kcal/mol) |
| --- | --- | --- |
| 1 | C1-C2-O3-C4 0°; C2-O3-C4-C5 171°; O3-C4-C5-C6 4°; C5-C6-C7-C8 -11°; O3-C4-C14-O15 153° | 0.00 |
| 2 | C1-C2-O3-C4 0°; C2-O3-C4-C5 174°; O3-C4-C5-C6 -133°; C5-C6-C7-C8 10°; O3-C4-C14-O15 141° | 0.04 |
| 3 | C1-C2-O3-C4 0°; C2-O3-C4-C5 169°; O3-C4-C5-C6 7°; C5-C6-C7-C8 12°; O3-C4-C14-O15 -23° | 0.44 |
| 4 | C1-C2-O3-C4 1°; C2-O3-C4-C5 169°; O3-C4-C5-C6 150°; C5-C6-C7-C8 174°; O3-C4-C14-O15 151° | 0.99 |
| 5 | C1-C2-O3-C4 -8°; C2-O3-C4-C5 83°; O3-C4-C5-C6 4°; C5-C6-C7-C8 169°; O3-C4-C14-O15 168° | 1.60 |

C=CO[C@@H](/C=C/c1ccc(Cl)cc1)C(F)(F)F:

| conformer | shape | energy above the lowest (kcal/mol) |
| --- | --- | --- |
| 1 | C1-C2-O3-C4 -9°; C2-O3-C4-C5 84°; O3-C4-C5-C6 4°; C5-C6-C7-C8 -15°; O3-C4-C14-F15 61° | 0.00 |
| 2 | C1-C2-O3-C4 -175°; C2-O3-C4-C5 72°; O3-C4-C5-C6 -126°; C5-C6-C7-C8 3°; O3-C4-C14-F15 -64° | 1.26 |
| 3 | C1-C2-O3-C4 -171°; C2-O3-C4-C5 72°; O3-C4-C5-C6 -125°; C5-C6-C7-C8 172°; O3-C4-C14-F15 -65° | 1.28 |
| 4 | C1-C2-O3-C4 168°; C2-O3-C4-C5 150°; O3-C4-C5-C6 -5°; C5-C6-C7-C8 -19°; O3-C4-C14-F15 179° | 1.36 |
| 5 | C1-C2-O3-C4 169°; C2-O3-C4-C5 152°; O3-C4-C5-C6 -131°; C5-C6-C7-C8 -2°; O3-C4-C14-F15 57° | 1.63 |

C=CO[C@@H](/C=C/c1ccc(Cl)cc1)C(N)=O:

| conformer | shape | energy above the lowest (kcal/mol) |
| --- | --- | --- |
| 1 | C1-C2-O3-C4 7°; C2-O3-C4-C5 163°; O3-C4-C5-C6 -3°; C5-C6-C7-C8 -12°; O3-C4-C14-N15 -26° | 0.00 |
| 2 | C1-C2-O3-C4 -9°; C2-O3-C4-C5 85°; O3-C4-C5-C6 -1°; C5-C6-C7-C8 -14°; O3-C4-C14-N15 -4° | 0.02 |
| 3 | C1-C2-O3-C4 5°; C2-O3-C4-C5 166°; O3-C4-C5-C6 -145°; C5-C6-C7-C8 163°; O3-C4-C14-N15 -33° | 0.77 |
| 4 | C1-C2-O3-C4 -1°; C2-O3-C4-C5 74°; O3-C4-C5-C6 -150°; C5-C6-C7-C8 10°; O3-C4-C14-N15 -15° | 1.02 |

C=CO[C@@H](/C=C\c1ccc(Cl)cc1)C(N)=O:

| conformer | shape | energy above the lowest (kcal/mol) |
| --- | --- | --- |
| 1 | C1-C2-O3-C4 -1°; C2-O3-C4-C5 79°; O3-C4-C5-C6 -132°; C5-C6-C7-C8 -43°; O3-C4-C14-N15 -9° | 0.00 |
| 2 | C1-C2-O3-C4 6°; C2-O3-C4-C5 165°; O3-C4-C5-C6 -134°; C5-C6-C7-C8 141°; O3-C4-C14-N15 -31° | 0.59 |
| 3 | C1-C2-O3-C4 -173°; C2-O3-C4-C5 70°; O3-C4-C5-C6 -131°; C5-C6-C7-C8 139°; O3-C4-C14-N15 -11° | 1.51 |